Computed geometry (gas phase, Å, at the energy minimum):

44
C12H20BFN4O5S
H 3.2903 -0.3126 1.3524
N 0.9322 -3.3669 1.4551
H 0.3145 4.3786 0.4712
H -2.3163 -4.7294 -1.8505
H 2.7950 0.1493 -1.2064
H 2.9089 2.3700 -1.7978
O -3.0345 -2.6307 -2.7778
N 1.2167 3.1361 -0.9156
H -3.2388 -1.7060 -2.9459
F -1.0118 1.4708 -1.5379
H -0.6239 -0.8397 -1.8023
H -3.1525 1.8912 -0.0838
H -1.5625 3.2413 0.1966
N 0.9226 -1.6078 2.7929
S -3.3681 -0.3112 -0.8169
H -0.6326 -0.3059 1.1883
C -0.3037 -0.0330 0.1774
C 1.8855 0.7122 -0.9930
H 2.9660 2.3058 -0.0385
O 1.6079 0.8564 1.4040
H 1.5794 4.0238 -1.2267
H 1.2123 0.5892 -1.8397
O -2.1450 -4.0821 -1.1626
H 1.2333 3.0718 1.1908
O 3.2643 -1.1150 0.8145
H -0.1109 -2.0426 -0.6312
O 0.4019 -3.6735 2.6685
N 0.4180 -2.5441 3.4620
C 2.3093 2.1753 -0.9082
C -2.1840 -1.6409 -0.5379
C 1.2449 -2.1110 1.5441
H -0.9480 2.4218 1.6137
C -2.5847 0.9901 0.1429
C 1.2331 0.0858 0.2560
H -2.6957 0.7776 1.2074
H 1.2066 0.4453 2.1804
C -0.7744 2.5707 0.5445
C -0.7432 -1.1674 -0.7688
C -1.1006 1.2499 -0.1655
H 1.8941 -1.8855 -0.4460
H -2.2774 -1.9998 0.4911
B -2.4982 -2.8274 -1.5433
C 0.5592 3.3204 0.3718
C 1.9106 -1.3012 0.4706

Structure: OB(O)[C@H]1C[C@@H]2[C@](F)(CCNCC[C@]2(O)[C@@H](O)c2nnon2)CS1